**Computed proton affinities (isolated molecules, 298.15 K, machine-learned potential, ±2 kJ/mol)**

**C=COC(C=CN(C)C)c1ccc(F)cc1**

| ion formed | atom | proton affinity (kJ/mol) |
| --- | --- | --- |
| C=COC(C=C[NH+](C)C)c1ccc(F)cc1 | N | 928.5 |

**C=COC(C=CN)C(F)(F)F**

| ion formed | atom | proton affinity (kJ/mol) |
| --- | --- | --- |
| C=COC(C=C[NH3+])C(F)(F)F | N | 874.9 |

**C=COC(C=CNC(C)=O)CC(=O)O**

| ion formed | atom | proton affinity (kJ/mol) |
| --- | --- | --- |
| C=COC(C=CNC(C)=[OH+])CC(=O)O | O | 915.8 |
| C=C[OH+]C(C=CNC(C)=O)CC(=O)O | O | 859.8 |

**C=COC(C=CNC(C)=O)OC(C)=O**

| ion formed | atom | proton affinity (kJ/mol) |
| --- | --- | --- |
| C=COC(C=CNC(C)=[OH+])OC(C)=O | O | 906.2 |

**C=COC(C=COC(C)=O)CCO**

| ion formed | atom | proton affinity (kJ/mol) |
| --- | --- | --- |
| C=COC(C=COC(C)=O)CC[OH2+] | O | 870.9 |
| C=C[OH+]C(C=COC(C)=O)CCO | O | 865.0 |
| C=COC(C=COC(C)=[OH+])CCO | O | 845.7 |
| C=COC(C=C[OH+]C(C)=O)CCO | O | 746.9 |

**C=COC(C=COC(F)(F)F)c1ccccc1**

| ion formed | atom | proton affinity (kJ/mol) |
| --- | --- | --- |
| C=C[OH+]C(C=COC(F)(F)F)c1ccccc1 | O | 818.8 |
| C=COC(C=C[OH+]C(F)(F)F)c1ccccc1 | O | 691.9 |

**C=COC(C=CP(C)C)S(C)=O**

| ion formed | atom | proton affinity (kJ/mol) |
| --- | --- | --- |
| C=COC(C=C[PH+](C)C)S(C)=O | P | 956.7 |
| C=COC(C=CP(C)C)S(C)=[OH+] | O | 930.0 |

**C=COC(C=CS(C)=O)CF**

| ion formed | atom | proton affinity (kJ/mol) |
| --- | --- | --- |
| C=COC(C=CS(C)=[OH+])CF | O | 903.5 |

**C=COC(C=CS(C)=O)c1ccccc1**

| ion formed | atom | proton affinity (kJ/mol) |
| --- | --- | --- |
| C=COC(C=CS(C)=[OH+])c1ccccc1 | O | 921.0 |

**C=COC(C=C[SiH3])C(=O)OC**

| ion formed | atom | proton affinity (kJ/mol) |
| --- | --- | --- |
| C=COC(C=C[SiH3])C(=[OH+])OC | O | 849.6 |
| C=C[OH+]C(C=C[SiH3])C(=O)OC | O | 815.6 |
| C=COC(C=C[SiH3])C(=O)[OH+]C | O | 767.2 |

**C=COC(C=C[SiH3])CC(=O)O**

| ion formed | atom | proton affinity (kJ/mol) |
| --- | --- | --- |
| C=COC(C=C[SiH3])CC(O)=[OH+] | O | 846.8 |
| C=C[OH+]C(C=C[SiH3])CC(=O)O | O | 841.2 |